Calculated reaction enthalpies from bond strengths (gas phase, 298.15 K, bond dissociation enthalpies in kJ/mol, ±1.9 kJ/mol)

CC(C)CN=CCCl + [H][H] (hydrogen) -> CC(C)C (isobutane) + N=CCCl: ΔH -47.2 kJ/mol
  broken: C-N in CC(C)CN=CCCl 325.9, H-H in [H][H] (hydrogen) 435.4
  formed: C-H in CC(C)C (isobutane) 425.8, N-H in N=CCCl 382.7